## Heats of reaction (computed, gas phase, 298.15 K, ±0.6 to 1.3 kcal/mol)

reaction,type,heat of reaction (kcal/mol)
CC(C=Cc1ccnnc1)N(N)COc1cnncn1 + BrBr (bromine) → CC(C(Br)C(Br)c1ccnnc1)N(N)COc1cnncn1,addition of bromine to the C=C bond,-20.6
CC(C=Cc1ccnnc1)N(N)COc1cnncn1 + Br (hydrogen bromide) → CC(C(Br)Cc1ccnnc1)N(N)COc1cnncn1,addition of hydrogen bromide to the C=C bond,-13.4
CC(C=Cc1ccnnc1)N(N)COc1cnncn1 + ClCl (chlorine) → CC(C=Cc1cnnc(Cl)c1)N(N)COc1cnncn1 + Cl (hydrogen chloride),chlorination of the aromatic ring,-28.3
CC(C=Cc1ccnnc1)N(N)COc1cnncn1 + ClCl (chlorine) → CC(C=Cc1ccnnc1)N(N)C(Cl)Oc1cnncn1 + Cl (hydrogen chloride),chlorination of a saturated carbon,-31.6
CC(C=Cc1ccnnc1)N(N)COc1cnncn1 + O[N+](=O)[O-] (nitric acid) → CC(C=Cc1cnnc([N+](=O)[O-])c1)N(N)COc1cnncn1 + O (water),nitration of the aromatic ring with nitric acid,-24.2
CC(C=Cc1ccnnc1)N(N)COc1cnncn1 + ClCl (chlorine) → CC(C=Cc1ccnnc1)N(N)COc1cnnc(Cl)n1 + Cl (hydrogen chloride),chlorination of the aromatic ring,-28.3
CC(C=Cc1ccnnc1)N(N)COc1cnncn1 + O (water) → CC(C(O)Cc1ccnnc1)N(N)COc1cnncn1,addition of water to the C=C bond,-10.3
CC(C=Cc1ccnnc1)N(N)COc1cnncn1 + O[N+](=O)[O-] (nitric acid) → CC(C=Cc1ccnnc1)N(N)COc1cnnc([N+](=O)[O-])n1 + O (water),nitration of the aromatic ring with nitric acid,-25.9
CC(C=NO)OC1CC1 + [H][H] (hydrogen) → CCCOC(C)C=NO,opening of the three-membered ring with hydrogen,-37.2
CC(C=NO)OC1CC1 + [H][H] (hydrogen) → CC(CNO)OC1CC1,hydrogenation of the C=N bond,-14.5
CC(C=NO)OC1CC1 + C (methane) → CC=NO + CCOC1CC1,exchange of groups with methane,4.4
CC(C=NO)OC1CC1 + ClCl (chlorine) → CC(Cl)(C=NO)OC1CC1 + Cl (hydrogen chloride),chlorination of a saturated carbon,-31.4
CC(C=NO)OC1CC1 + ClCl (chlorine) → ON=CC(CCl)OC1CC1 + Cl (hydrogen chloride),chlorination of a saturated carbon,-26.5
CC(C=NO)OC1CC1 + [H][H] (hydrogen) → CC(C)OC(C)C=NO,opening of the three-membered ring with hydrogen,-40.5
CC(C=NO)OC1CC1 + C (methane) → C=NO + CC(C)OC1CC1,exchange of groups with methane,6.3
CC(C=NO)c1cnnc(CCO)n1 → C=Cc1nncc(C(C)C=NO)n1 + O (water),loss of water,9.4
CC(C=NO)c1cnnc(CCO)n1 + O[N+](=O)[O-] (nitric acid) → CC(C=NO)c1nc(CCO)nnc1[N+](=O)[O-] + O (water),nitration of the aromatic ring with nitric acid,-23.2
CC(C=NO)c1cnnc(CCO)n1 + C (methane) → CC=NO + CCc1cnnc(CCO)n1,exchange of groups with methane,3.0
CC(C=NO)c1cnnc(CCO)n1 + ClCl (chlorine) → CC(C=NO)c1nc(CCO)nnc1Cl + Cl (hydrogen chloride),chlorination of the aromatic ring,-27.5
CC(C=NO)c1cnnc(CCO)n1 → CC(C=NO)c1cnnc(CC=O)n1 + [H][H] (hydrogen),loss of hydrogen from the alcohol,21.1
CC(C=NO)c1cnnc(CCO)n1 + ClCl (chlorine) → CC(Cl)(C=NO)c1cnnc(CCO)n1 + Cl (hydrogen chloride),chlorination of a saturated carbon,-27.6
CC(C=NO)c1cnnc(CCO)n1 + ClCl (chlorine) → CC(C=NO)c1cnnc(CC(O)Cl)n1 + Cl (hydrogen chloride),chlorination of a saturated carbon,-34.4
CC(C=NO)c1cnnc(CCO)n1 + [H][H] (hydrogen) → CC(CNO)c1cnnc(CCO)n1,hydrogenation of the C=N bond,-13.9
CC(C=O)Oc1cc(N)n[nH]1 + C#N (hydrogen cyanide) → CC(Oc1cc(N)n[nH]1)C(O)C#N,addition of hydrogen cyanide to the carbonyl group,-13.9
CC(C=O)Oc1cc(N)n[nH]1 + NO (hydroxylamine) → CC(C=NO)Oc1cc(N)n[nH]1 + O (water),oxime formation,-13.6
CC(C=O)Oc1cc(N)n[nH]1 + CO (methanol) → COC(O)C(C)Oc1cc(N)n[nH]1,addition of methanol to the carbonyl group,-14.8
CC(C=O)Oc1cc(N)n[nH]1 + C (methane) → CC (ethane) + Nc1cc(OCC=O)[nH]n1,exchange of groups with methane,7.3
CC(C=O)Oc1cc(N)n[nH]1 + ClCl (chlorine) → Nc1cc(OC(C=O)CCl)[nH]n1 + Cl (hydrogen chloride),chlorination of a saturated carbon,-25.0
CC(C=O)Oc1cc(N)n[nH]1 + ClCl (chlorine) → CC(C=O)Oc1[nH]nc(N)c1Cl + Cl (hydrogen chloride),chlorination of the aromatic ring,-25.5
CC(C=O)Oc1cc(N)n[nH]1 + O (water) → CC(Oc1cc(N)n[nH]1)C(O)O,hydration of the carbonyl group,-9.9
CC(C=O)Oc1cc(N)n[nH]1 + ClCl (chlorine) → CC(Cl)(C=O)Oc1cc(N)n[nH]1 + Cl (hydrogen chloride),chlorination of a saturated carbon,-29.3
CC(CB(O)O)c1c[nH]c(C(=O)CO)c1Cl + C (methane) → CC (ethane) + O=C(CO)c1[nH]cc(CCB(O)O)c1Cl,exchange of groups with methane,6.9
CC(CB(O)O)c1c[nH]c(C(=O)CO)c1Cl + O (water) → CC(CB(O)O)c1c[nH]c(C(O)(O)CO)c1Cl,hydration of the carbonyl group,-0.1
CC(CB(O)O)c1c[nH]c(C(=O)CO)c1Cl + NO (hydroxylamine) → CC(CB(O)O)c1c[nH]c(C(CO)=NO)c1Cl + O (water),oxime formation,-2.3
CC(CB(O)O)c1c[nH]c(C(=O)CO)c1Cl + CN (methylamine) → CN=C(CO)c1[nH]cc(C(C)CB(O)O)c1Cl + O (water),imine formation with methylamine,9.4
CC(CB(O)O)c1c[nH]c(C(=O)CO)c1Cl + ClCl (chlorine) → CC(Cl)(CB(O)O)c1c[nH]c(C(=O)CO)c1Cl + Cl (hydrogen chloride),chlorination of a saturated carbon,-25.3
CC(CB(O)O)c1c[nH]c(C(=O)CO)c1Cl → CC(CB(O)O)c1c[nH]c(C(=O)C=O)c1Cl + [H][H] (hydrogen),loss of hydrogen from the alcohol,30.7
CC(CB(O)O)c1c[nH]c(C(=O)CO)c1Cl + CO (methanol) → COC(O)(CO)c1[nH]cc(C(C)CB(O)O)c1Cl,addition of methanol to the carbonyl group,-4.4
CC(CB(O)O)c1c[nH]c(C(=O)CO)c1Cl + ClCl (chlorine) → O=C(CO)c1[nH]cc(C(CCl)CB(O)O)c1Cl + Cl (hydrogen chloride),chlorination of a saturated carbon,-29.7
CC(CB(O)O)n1ncc(P(C)COc2cncn2C(F)(F)F)n1 + ClCl (chlorine) → CC(CB(O)O)n1ncc(P(C)C(Cl)Oc2cncn2C(F)(F)F)n1 + Cl (hydrogen chloride),chlorination of a saturated carbon,-25.2
CC(CB(O)O)n1ncc(P(C)COc2cncn2C(F)(F)F)n1 + ClCl (chlorine) → CC(CB(O)O)n1ncc(P(C)COc2c(Cl)ncn2C(F)(F)F)n1 + Cl (hydrogen chloride),chlorination of the aromatic ring,-23.3
CC(CB(O)O)n1ncc(P(C)COc2cncn2C(F)(F)F)n1 + C (methane) → CB(O)O + CC(C)n1ncc(P(C)COc2cncn2C(F)(F)F)n1,exchange of groups with methane,5.5
CC(CB(O)O)n1ncc(P(C)COc2cncn2C(F)(F)F)n1 + ClCl (chlorine) → CC(CB(O)O)n1ncc(P(C)COc2cnc(Cl)n2C(F)(F)F)n1 + Cl (hydrogen chloride),chlorination of the aromatic ring,-21.9
CC(CB(O)O)n1ncc(P(C)COc2cncn2C(F)(F)F)n1 + O[N+](=O)[O-] (nitric acid) → CC(CB(O)O)n1nc([N+](=O)[O-])c(P(C)COc2cncn2C(F)(F)F)n1 + O (water),nitration of the aromatic ring with nitric acid,-20.4
CC(CB(O)O)n1ncc(P(C)COc2cncn2C(F)(F)F)n1 + C (methane) → CC (ethane) + CP(COc1cncn1C(F)(F)F)c1cnn(CCB(O)O)n1,exchange of groups with methane,10.8
CC(CB(O)O)n1ncc(P(C)COc2cncn2C(F)(F)F)n1 + ClCl (chlorine) → CP(COc1cncn1C(F)(F)F)c1cnn(C(CCl)CB(O)O)n1 + Cl (hydrogen chloride),chlorination of a saturated carbon,-18.8
CC(CB(O)O)n1ncc(P(C)COc2cncn2C(F)(F)F)n1 + O[N+](=O)[O-] (nitric acid) → CC(CB(O)O)n1ncc(P(C)COc2cnc([N+](=O)[O-])n2C(F)(F)F)n1 + O (water),nitration of the aromatic ring with nitric acid,-15.2
CC(CBr)(c1n[nH]c(S(N)(=O)=O)n1)C(N)N + ClCl (chlorine) → NC(N)C(CCl)(CBr)c1n[nH]c(S(N)(=O)=O)n1 + Cl (hydrogen chloride),chlorination of a saturated carbon,-27.5
CC(CBr)(c1n[nH]c(S(N)(=O)=O)n1)C(N)N + C (methane) → CBr (bromomethane) + CC(C)(c1n[nH]c(S(N)(=O)=O)n1)C(N)N,exchange of groups with methane,4.9
CC(CBr)(c1n[nH]c(S(N)(=O)=O)n1)C(N)N + N (ammonia) → CC(CN)(c1n[nH]c(S(N)(=O)=O)n1)C(N)N + Br (hydrogen bromide),exchange of bromine for amino,4.6
CC(CBr)(c1n[nH]c(S(N)(=O)=O)n1)C(N)N + ClCl (chlorine) → CC(c1n[nH]c(S(N)(=O)=O)n1)(C(N)N)C(Cl)Br + Cl (hydrogen chloride),chlorination of a saturated carbon,-25.1
CC(CBr)(c1n[nH]c(S(N)(=O)=O)n1)C(N)N + C (methane) → CC(CBr)c1n[nH]c(S(N)(=O)=O)n1 + CC(N)N,exchange of groups with methane,5.0
CC(CBr)(c1n[nH]c(S(N)(=O)=O)n1)C(N)N + Cl (hydrogen chloride) → CC(CCl)(c1n[nH]c(S(N)(=O)=O)n1)C(N)N + Br (hydrogen bromide),exchange of bromine for chlorine,4.3